Binding of pairs of molecules (computed, isolated molecules, best geometry found, against the relaxed molecules far apart, ±0.1 kcal/mol)

| pair | interaction energy (kcal/mol) |
| --- | --- |
| acetate (CC(=O)[O-]) with hydrogen cyanide (C#N) | -24.0 |
| SC1=CCCC1 with hydrogen cyanide (C#N) | -4.8 |